Calculated enthalpies of isomers (gas phase, 298.15 K)

**C7H9NO3 (±0.5 kcal/mol)**

isomer,ΔH relative to the lowest isomer listed (kcal/mol)
COC(=O)CC(=O)CCC#N,0.0
C#CCC(=O)N(C)CC(=O)O,23.3

**C6H12O2S (±0.19 kcal/mol)**

isomer,ΔH relative to the lowest isomer listed (kcal/mol)
C=C(C)C[C@@H](O)[S@](C)=O,0.0
C=C(C)C[C@@H](O)[S@@](C)=O,0.2

**C12H21N3O2SSi (±0.8 kcal/mol)**

isomer,ΔH relative to the lowest isomer listed (kcal/mol)
C[Si](C)(C)c1n[nH]c2c1CC[C@@]2(CCO)SC(N)=O,0.0
C[C@@H]1SC[C@](O)(Cc2cnnnc2[Si](C)(C)C)[C@H]1O,40.2

**C6H12N2Si (±0.4 kcal/mol)**

isomer,ΔH relative to the lowest isomer listed (kcal/mol)
C[Si](C)(C)n1ccnc1,0.0
C=C(C)[C@@](N)(C#N)C[SiH3],62.6

**C14H20FNO2S (±0.8 kcal/mol)**

isomer,ΔH relative to the lowest isomer listed (kcal/mol)
COc1cncc([C@@H](S)OC[C@@H]2CCCC[C@@H]2F)c1,0.0
ONc1cccc([C@@H](CF)CCS[C@@H]2CCCO2)c1,28.1

**C12H11F3O2 (±0.3 kcal/mol)**

isomer,ΔH relative to the lowest isomer listed (kcal/mol)
C=C[C@@H](O/C=C/OC(F)(F)F)c1ccccc1,0.0
C=C[C@@H](O/C=C\OC(F)(F)F)c1ccccc1,0.2